Geometry and vibrations, calculated (gas phase, Å, at the energy minimum):

C=C[C@H]1CC[C@H]2NCCC[C@H]12, C10H17N:

Frequencies (harmonic, cm-1): 55, 72, 124, 181, 231, 274, 336, 362, 374, 417, 442, 499, 514, 585, 621, 686, 778, 809, 854, 877, 895, 925, 930, 941, 970, 982, 999, 1022, 1042, 1071, 1082, 1109, 1129, 1142, 1162, 1174, 1197, 1223, 1233, 1252, 1276, 1290, 1301, 1307, 1321, 1326, 1338, 1351, 1363, 1377, 1381, 1409, 1427, 1466, 1478, 1486, 1493, 1496, 1509, 1515, 1692, 2887, 2935, 2994, 3013, 3027, 3038, 3050, 3061, 3074, 3083, 3089, 3093, 3112, 3126, 3144, 3234, 3514
Zero-point energy: 674 kJ/mol
Entropy at 298.15 K (vibrations below 60 cm^-1 counted as 60): 413.5 J/(mol K)
Rotational constants (GHz): 1.833, 0.840, 0.612

28
C10H17N
H 3.51 1.44 -0.71
C 1.01 -0.72 -0.39
H 3.03 0.56 0.75
H -4.36 0.68 1.21
C -1.10 -1.91 -0.50
H 2.83 -0.73 -1.30
H 0.22 -1.52 -2.21
C 2.66 0.98 -0.20
H -0.42 2.15 0.90
H 2.04 2.79 0.76
H -2.92 0.28 -0.70
C -2.59 -0.01 0.30
H 1.32 -1.12 0.59
H 1.32 2.52 -0.82
C 0.30 -1.83 -1.16
H -1.88 -1.94 -1.25
C -3.40 0.22 1.34
C -1.24 -0.63 0.38
H -3.10 -0.06 2.34
H -0.41 0.68 -1.11
H -1.21 -2.80 0.11
H -1.04 -0.88 1.42
C 1.61 2.03 0.11
C 0.36 1.41 0.75
H 0.62 1.01 1.74
H 0.83 -2.78 -1.13
C -0.11 0.27 -0.13
N 2.11 -0.06 -1.07

C=C[C@H]1CC[C@H]2NCCC[C@@H]12, C10H17N:

Frequencies (harmonic, cm-1): 53, 86, 166, 214, 257, 315, 321, 348, 377, 390, 448, 500, 580, 640, 676, 732, 776, 820, 850, 864, 881, 902, 922, 927, 948, 989, 1000, 1031, 1041, 1046, 1057, 1089, 1106, 1119, 1152, 1174, 1205, 1214, 1224, 1259, 1282, 1297, 1305, 1316, 1328, 1338, 1348, 1361, 1364, 1373, 1383, 1398, 1417, 1462, 1476, 1484, 1491, 1496, 1504, 1511, 1685, 2929, 2943, 3014, 3027, 3043, 3047, 3051, 3063, 3071, 3082, 3087, 3110, 3112, 3136, 3155, 3229, 3519
Zero-point energy: 675 kJ/mol
Entropy at 298.15 K (vibrations below 60 cm^-1 counted as 60): 404.8 J/(mol K)
Rotational constants (GHz): 1.412, 1.165, 0.807

28
C10H17N
H -2.10 1.20 2.12
H -0.42 0.66 2.08
H 1.60 0.08 1.38
H 0.09 -1.44 -2.71
C 1.14 0.45 -0.74
H -2.18 1.52 -0.24
N -0.83 -1.49 0.53
C 2.37 1.95 0.84
H 1.91 -1.53 -0.28
C 1.54 -0.99 -1.15
H 1.53 1.17 -1.47
C -1.19 1.33 0.17
C 0.25 -1.66 -1.66
H -0.65 0.87 -1.84
H -1.03 -2.48 0.52
H 0.26 -2.74 -1.54
H 2.52 2.69 0.06
H -1.86 -1.29 2.32
H -2.81 -0.81 0.91
C 1.72 0.81 0.59
H 2.78 2.17 1.81
H 2.33 -1.00 -1.90
H -1.84 -1.10 -1.31
C -0.84 -0.99 -0.84
H -0.70 2.30 0.29
C -1.36 0.65 1.53
C -0.42 0.48 -0.84
C -1.81 -0.79 1.36

C=C[C@H]1CC[C@@H]2NCCC[C@H]12, C10H17N:

Frequencies (harmonic, cm-1): 28, 78, 126, 188, 248, 275, 326, 339, 376, 388, 447, 499, 584, 642, 676, 708, 781, 801, 838, 878, 884, 926, 929, 931, 947, 994, 999, 1013, 1022, 1061, 1068, 1086, 1104, 1143, 1144, 1165, 1191, 1214, 1238, 1252, 1279, 1291, 1313, 1316, 1322, 1327, 1337, 1356, 1368, 1376, 1383, 1398, 1416, 1463, 1476, 1487, 1492, 1495, 1507, 1511, 1689, 2928, 2945, 3008, 3025, 3043, 3046, 3061, 3069, 3071, 3083, 3088, 3092, 3115, 3122, 3142, 3233, 3525
Zero-point energy: 674 kJ/mol
Entropy at 298.15 K (vibrations below 60 cm^-1 counted as 60): 410.9 J/(mol K)
Rotational constants (GHz): 1.602, 0.990, 0.715

28
C10H17N
N 0.83 1.12 -1.42
H -1.03 -0.82 -0.64
H 2.21 0.19 -2.67
H 0.93 1.99 -1.93
H 2.61 -1.73 -1.13
H 0.90 -1.55 -1.53
C 1.74 -1.09 -1.00
H 1.43 1.97 0.43
H 0.32 0.34 1.81
H -2.62 -3.01 1.86
C 0.34 0.11 0.74
C -1.81 1.06 0.08
H -1.92 -0.73 2.30
H 1.09 -1.91 0.90
H -2.32 1.06 -0.88
C 1.41 -0.95 0.49
H -0.74 2.65 1.12
C -1.09 -0.29 0.31
H -2.01 -2.89 0.12
C 0.59 1.42 -0.01
H 2.32 -0.66 1.02
C -1.76 -1.17 1.31
H -0.86 2.93 -0.61
C -0.73 2.16 0.15
C 2.01 0.28 -1.61
H 2.90 0.72 -1.13
C -2.15 -2.42 1.09
H -2.58 1.22 0.84